# Bond dissociation enthalpies, calculated (gas phase, 298.15 K, machine-learned potential, ±3 kJ/mol)

## COC(=O)CNC(=O)c1cccc(C(C)C)c1

{"bond": "C-H", "radicals_formed": "COC(=O)CNC(=O)c1c[c]cc(C(C)C)c1 + hydrogen atom ([H])", "bond_dissociation_enthalpy_kj_per_mol": 471}
{"bond": "C-H", "radicals_formed": "COC(=O)CNC(=O)c1cc[c]c(C(C)C)c1 + hydrogen atom ([H])", "bond_dissociation_enthalpy_kj_per_mol": 470}
{"bond": "C-H", "radicals_formed": "COC(=O)CNC(=O)c1[c]c(C(C)C)ccc1 + hydrogen atom ([H])", "bond_dissociation_enthalpy_kj_per_mol": 468}
{"bond": "C-H", "radicals_formed": "COC(=O)CNC(=O)c1[c]ccc(C(C)C)c1 + hydrogen atom ([H])", "bond_dissociation_enthalpy_kj_per_mol": 466}
{"bond": "N-H", "radicals_formed": "COC(=O)C[N]C(=O)c1cccc(C(C)C)c1 + hydrogen atom ([H])", "bond_dissociation_enthalpy_kj_per_mol": 455}
{"bond": "C-C", "radicals_formed": "COC(=O)CN[C]=O + CC(C)c1c[c]ccc1", "bond_dissociation_enthalpy_kj_per_mol": 428}
{"bond": "C-O", "radicals_formed": "methoxy radical (C[O]) + CC(C)c1cccc(C(=O)NC[C]=O)c1", "bond_dissociation_enthalpy_kj_per_mol": 426}
{"bond": "C-H", "radicals_formed": "[CH2]C(C)c1cccc(C(=O)NCC(=O)OC)c1 + hydrogen atom ([H])", "bond_dissociation_enthalpy_kj_per_mol": 425}
{"bond": "C-C", "radicals_formed": "COC(=O)CNC(=O)c1c[c]ccc1 + isopropyl radical (C[CH]C)", "bond_dissociation_enthalpy_kj_per_mol": 423}
{"bond": "C-H", "radicals_formed": "[CH2]OC(=O)CNC(=O)c1cccc(C(C)C)c1 + hydrogen atom ([H])", "bond_dissociation_enthalpy_kj_per_mol": 419}
{"bond": "C-N", "radicals_formed": "COC(=O)C[NH] + CC(C)c1cccc([C]=O)c1", "bond_dissociation_enthalpy_kj_per_mol": 405}
{"bond": "C-N", "radicals_formed": "[CH2]C(=O)OC + CC(C)c1cccc(C([NH])=O)c1", "bond_dissociation_enthalpy_kj_per_mol": 381}
{"bond": "C-O", "radicals_formed": "methyl radical ([CH3]) + CC(C)c1cccc(C(=O)NCC([O])=O)c1", "bond_dissociation_enthalpy_kj_per_mol": 376}
{"bond": "C-C", "radicals_formed": "CO[C]=O + [CH2]NC(=O)c1cccc(C(C)C)c1", "bond_dissociation_enthalpy_kj_per_mol": 365}
{"bond": "C-H", "radicals_formed": "COC(=O)CNC(=O)c1cccc([C](C)C)c1 + hydrogen atom ([H])", "bond_dissociation_enthalpy_kj_per_mol": 364}
{"bond": "C-H", "radicals_formed": "COC(=O)[CH]NC(=O)c1cccc(C(C)C)c1 + hydrogen atom ([H])", "bond_dissociation_enthalpy_kj_per_mol": 350}
{"bond": "C-C", "radicals_formed": "C[CH]c1cccc(C(=O)NCC(=O)OC)c1 + methyl radical ([CH3])", "bond_dissociation_enthalpy_kj_per_mol": 321}

## COC(=O)CNC(=O)c1cccc(C(F)(F)F)c1

{"bond": "C-F", "radicals_formed": "COC(=O)CNC(=O)c1cccc([C](F)F)c1 + fluorine atom ([F])", "bond_dissociation_enthalpy_kj_per_mol": 499}
{"bond": "C-H", "radicals_formed": "COC(=O)CNC(=O)c1cc[c]c(C(F)(F)F)c1 + hydrogen atom ([H])", "bond_dissociation_enthalpy_kj_per_mol": 478}
{"bond": "C-H", "radicals_formed": "COC(=O)CNC(=O)c1c[c]cc(C(F)(F)F)c1 + hydrogen atom ([H])", "bond_dissociation_enthalpy_kj_per_mol": 475}
{"bond": "C-H", "radicals_formed": "COC(=O)CNC(=O)c1[c]c(C(F)(F)F)ccc1 + hydrogen atom ([H])", "bond_dissociation_enthalpy_kj_per_mol": 471}
{"bond": "C-H", "radicals_formed": "COC(=O)CNC(=O)c1[c]ccc(C(F)(F)F)c1 + hydrogen atom ([H])", "bond_dissociation_enthalpy_kj_per_mol": 468}
{"bond": "C-C", "radicals_formed": "COC(=O)CNC(=O)c1c[c]ccc1 + F[C](F)F", "bond_dissociation_enthalpy_kj_per_mol": 461}
{"bond": "N-H", "radicals_formed": "COC(=O)C[N]C(=O)c1cccc(C(F)(F)F)c1 + hydrogen atom ([H])", "bond_dissociation_enthalpy_kj_per_mol": 454}
{"bond": "C-O", "radicals_formed": "methoxy radical (C[O]) + O=[C]CNC(=O)c1cccc(C(F)(F)F)c1", "bond_dissociation_enthalpy_kj_per_mol": 430}
{"bond": "C-C", "radicals_formed": "COC(=O)CN[C]=O + FC(F)(F)c1c[c]ccc1", "bond_dissociation_enthalpy_kj_per_mol": 427}
{"bond": "C-H", "radicals_formed": "[CH2]OC(=O)CNC(=O)c1cccc(C(F)(F)F)c1 + hydrogen atom ([H])", "bond_dissociation_enthalpy_kj_per_mol": 419}
{"bond": "C-N", "radicals_formed": "COC(=O)C[NH] + O=[C]c1cccc(C(F)(F)F)c1", "bond_dissociation_enthalpy_kj_per_mol": 409}
{"bond": "C-N", "radicals_formed": "[CH2]C(=O)OC + [NH]C(=O)c1cccc(C(F)(F)F)c1", "bond_dissociation_enthalpy_kj_per_mol": 383}
{"bond": "C-O", "radicals_formed": "methyl radical ([CH3]) + [O]C(=O)CNC(=O)c1cccc(C(F)(F)F)c1", "bond_dissociation_enthalpy_kj_per_mol": 380}
{"bond": "C-C", "radicals_formed": "CO[C]=O + [CH2]NC(=O)c1cccc(C(F)(F)F)c1", "bond_dissociation_enthalpy_kj_per_mol": 365}
{"bond": "C-H", "radicals_formed": "COC(=O)[CH]NC(=O)c1cccc(C(F)(F)F)c1 + hydrogen atom ([H])", "bond_dissociation_enthalpy_kj_per_mol": 354}

## COC(=O)CNC(=O)c1cccc(C(N)=O)c1

{"bond": "C-H", "radicals_formed": "COC(=O)CNC(=O)c1c[c]cc(C(N)=O)c1 + hydrogen atom ([H])", "bond_dissociation_enthalpy_kj_per_mol": 473}
{"bond": "C-H", "radicals_formed": "COC(=O)CNC(=O)c1[c]c(C(N)=O)ccc1 + hydrogen atom ([H])", "bond_dissociation_enthalpy_kj_per_mol": 472}
{"bond": "C-H", "radicals_formed": "COC(=O)CNC(=O)c1cc[c]c(C(N)=O)c1 + hydrogen atom ([H])", "bond_dissociation_enthalpy_kj_per_mol": 470}
{"bond": "C-H", "radicals_formed": "COC(=O)CNC(=O)c1[c]ccc(C(N)=O)c1 + hydrogen atom ([H])", "bond_dissociation_enthalpy_kj_per_mol": 466}
{"bond": "N-H", "radicals_formed": "COC(=O)CNC(=O)c1cccc(C([NH])=O)c1 + hydrogen atom ([H])", "bond_dissociation_enthalpy_kj_per_mol": 465}
{"bond": "N-H", "radicals_formed": "COC(=O)C[N]C(=O)c1cccc(C(N)=O)c1 + hydrogen atom ([H])", "bond_dissociation_enthalpy_kj_per_mol": 456}
{"bond": "C-C", "radicals_formed": "COC(=O)CN[C]=O + NC(=O)c1c[c]ccc1", "bond_dissociation_enthalpy_kj_per_mol": 430}
{"bond": "C-O", "radicals_formed": "methoxy radical (C[O]) + NC(=O)c1cccc(C(=O)NC[C]=O)c1", "bond_dissociation_enthalpy_kj_per_mol": 427}
{"bond": "C-C", "radicals_formed": "COC(=O)CNC(=O)c1c[c]ccc1 + N[C]=O", "bond_dissociation_enthalpy_kj_per_mol": 423}
{"bond": "C-H", "radicals_formed": "[CH2]OC(=O)CNC(=O)c1cccc(C(N)=O)c1 + hydrogen atom ([H])", "bond_dissociation_enthalpy_kj_per_mol": 419}
{"bond": "C-N", "radicals_formed": "COC(=O)CNC(=O)c1cccc([C]=O)c1 + amino radical ([NH2])", "bond_dissociation_enthalpy_kj_per_mol": 414}
{"bond": "C-N", "radicals_formed": "COC(=O)C[NH] + NC(=O)c1cccc([C]=O)c1", "bond_dissociation_enthalpy_kj_per_mol": 409}
{"bond": "C-N", "radicals_formed": "[CH2]C(=O)OC + [NH]C(=O)c1cccc(C(N)=O)c1", "bond_dissociation_enthalpy_kj_per_mol": 384}
{"bond": "C-O", "radicals_formed": "methyl radical ([CH3]) + NC(=O)c1cccc(C(=O)NCC([O])=O)c1", "bond_dissociation_enthalpy_kj_per_mol": 378}
{"bond": "C-C", "radicals_formed": "CO[C]=O + [CH2]NC(=O)c1cccc(C(N)=O)c1", "bond_dissociation_enthalpy_kj_per_mol": 365}
{"bond": "C-H", "radicals_formed": "COC(=O)[CH]NC(=O)c1cccc(C(N)=O)c1 + hydrogen atom ([H])", "bond_dissociation_enthalpy_kj_per_mol": 353}

## COC(=O)CNC(=O)c1cccc(Cl)c1

{"bond": "C-H", "radicals_formed": "COC(=O)CNC(=O)c1cc[c]c(Cl)c1 + hydrogen atom ([H])", "bond_dissociation_enthalpy_kj_per_mol": 480}
{"bond": "C-H", "radicals_formed": "COC(=O)CNC(=O)c1c[c]cc(Cl)c1 + hydrogen atom ([H])", "bond_dissociation_enthalpy_kj_per_mol": 473}
{"bond": "C-H", "radicals_formed": "COC(=O)CNC(=O)c1[c]c(Cl)ccc1 + hydrogen atom ([H])", "bond_dissociation_enthalpy_kj_per_mol": 473}
{"bond": "C-H", "radicals_formed": "COC(=O)CNC(=O)c1[c]ccc(Cl)c1 + hydrogen atom ([H])", "bond_dissociation_enthalpy_kj_per_mol": 468}
{"bond": "N-H", "radicals_formed": "COC(=O)C[N]C(=O)c1cccc(Cl)c1 + hydrogen atom ([H])", "bond_dissociation_enthalpy_kj_per_mol": 454}
{"bond": "C-O", "radicals_formed": "methoxy radical (C[O]) + O=[C]CNC(=O)c1cccc(Cl)c1", "bond_dissociation_enthalpy_kj_per_mol": 427}
{"bond": "C-C", "radicals_formed": "COC(=O)CN[C]=O + Clc1c[c]ccc1", "bond_dissociation_enthalpy_kj_per_mol": 426}
{"bond": "C-H", "radicals_formed": "[CH2]OC(=O)CNC(=O)c1cccc(Cl)c1 + hydrogen atom ([H])", "bond_dissociation_enthalpy_kj_per_mol": 419}
{"bond": "C-N", "radicals_formed": "COC(=O)C[NH] + O=[C]c1cccc(Cl)c1", "bond_dissociation_enthalpy_kj_per_mol": 407}
{"bond": "C-Cl", "radicals_formed": "COC(=O)CNC(=O)c1c[c]ccc1 + chlorine atom ([Cl])", "bond_dissociation_enthalpy_kj_per_mol": 404}
{"bond": "C-N", "radicals_formed": "[CH2]C(=O)OC + [NH]C(=O)c1cccc(Cl)c1", "bond_dissociation_enthalpy_kj_per_mol": 383}
{"bond": "C-O", "radicals_formed": "methyl radical ([CH3]) + [O]C(=O)CNC(=O)c1cccc(Cl)c1", "bond_dissociation_enthalpy_kj_per_mol": 378}
{"bond": "C-C", "radicals_formed": "CO[C]=O + [CH2]NC(=O)c1cccc(Cl)c1", "bond_dissociation_enthalpy_kj_per_mol": 365}
{"bond": "C-H", "radicals_formed": "COC(=O)[CH]NC(=O)c1cccc(Cl)c1 + hydrogen atom ([H])", "bond_dissociation_enthalpy_kj_per_mol": 352}

## COC(=O)CNC(=O)c1cccc(F)c1

{"bond": "C-F", "radicals_formed": "COC(=O)CNC(=O)c1c[c]ccc1 + fluorine atom ([F])", "bond_dissociation_enthalpy_kj_per_mol": 529}
{"bond": "C-H", "radicals_formed": "COC(=O)CNC(=O)c1cc[c]c(F)c1 + hydrogen atom ([H])", "bond_dissociation_enthalpy_kj_per_mol": 483}
{"bond": "C-H", "radicals_formed": "COC(=O)CNC(=O)c1[c]c(F)ccc1 + hydrogen atom ([H])", "bond_dissociation_enthalpy_kj_per_mol": 477}
{"bond": "C-H", "radicals_formed": "COC(=O)CNC(=O)c1c[c]cc(F)c1 + hydrogen atom ([H])", "bond_dissociation_enthalpy_kj_per_mol": 474}
{"bond": "C-H", "radicals_formed": "COC(=O)CNC(=O)c1[c]ccc(F)c1 + hydrogen atom ([H])", "bond_dissociation_enthalpy_kj_per_mol": 470}
{"bond": "N-H", "radicals_formed": "COC(=O)C[N]C(=O)c1cccc(F)c1 + hydrogen atom ([H])", "bond_dissociation_enthalpy_kj_per_mol": 456}
{"bond": "C-O", "radicals_formed": "methoxy radical (C[O]) + O=[C]CNC(=O)c1cccc(F)c1", "bond_dissociation_enthalpy_kj_per_mol": 428}
{"bond": "C-C", "radicals_formed": "COC(=O)CN[C]=O + Fc1c[c]ccc1", "bond_dissociation_enthalpy_kj_per_mol": 427}
{"bond": "C-H", "radicals_formed": "[CH2]OC(=O)CNC(=O)c1cccc(F)c1 + hydrogen atom ([H])", "bond_dissociation_enthalpy_kj_per_mol": 418}
{"bond": "C-N", "radicals_formed": "COC(=O)C[NH] + O=[C]c1cccc(F)c1", "bond_dissociation_enthalpy_kj_per_mol": 408}
{"bond": "C-N", "radicals_formed": "[CH2]C(=O)OC + [NH]C(=O)c1cccc(F)c1", "bond_dissociation_enthalpy_kj_per_mol": 383}
{"bond": "C-O", "radicals_formed": "methyl radical ([CH3]) + [O]C(=O)CNC(=O)c1cccc(F)c1", "bond_dissociation_enthalpy_kj_per_mol": 379}
{"bond": "C-C", "radicals_formed": "CO[C]=O + [CH2]NC(=O)c1cccc(F)c1", "bond_dissociation_enthalpy_kj_per_mol": 366}
{"bond": "C-H", "radicals_formed": "COC(=O)[CH]NC(=O)c1cccc(F)c1 + hydrogen atom ([H])", "bond_dissociation_enthalpy_kj_per_mol": 352}

## COC(=O)CNC(=O)c1cccc(N)c1

{"bond": "C-H", "radicals_formed": "COC(=O)CNC(=O)c1cc[c]c(N)c1 + hydrogen atom ([H])", "bond_dissociation_enthalpy_kj_per_mol": 474}
{"bond": "C-H", "radicals_formed": "COC(=O)CNC(=O)c1c[c]cc(N)c1 + hydrogen atom ([H])", "bond_dissociation_enthalpy_kj_per_mol": 472}
{"bond": "C-H", "radicals_formed": "COC(=O)CNC(=O)c1[c]c(N)ccc1 + hydrogen atom ([H])", "bond_dissociation_enthalpy_kj_per_mol": 470}
{"bond": "C-H", "radicals_formed": "COC(=O)CNC(=O)c1[c]ccc(N)c1 + hydrogen atom ([H])", "bond_dissociation_enthalpy_kj_per_mol": 470}
{"bond": "N-H", "radicals_formed": "COC(=O)C[N]C(=O)c1cccc(N)c1 + hydrogen atom ([H])", "bond_dissociation_enthalpy_kj_per_mol": 456}
{"bond": "C-N", "radicals_formed": "COC(=O)CNC(=O)c1c[c]ccc1 + amino radical ([NH2])", "bond_dissociation_enthalpy_kj_per_mol": 438}
{"bond": "C-C", "radicals_formed": "COC(=O)CN[C]=O + Nc1c[c]ccc1", "bond_dissociation_enthalpy_kj_per_mol": 428}
{"bond": "C-O", "radicals_formed": "methoxy radical (C[O]) + Nc1cccc(C(=O)NC[C]=O)c1", "bond_dissociation_enthalpy_kj_per_mol": 426}
{"bond": "C-H", "radicals_formed": "[CH2]OC(=O)CNC(=O)c1cccc(N)c1 + hydrogen atom ([H])", "bond_dissociation_enthalpy_kj_per_mol": 418}
{"bond": "C-N", "radicals_formed": "COC(=O)C[NH] + Nc1cccc([C]=O)c1", "bond_dissociation_enthalpy_kj_per_mol": 406}
{"bond": "N-H", "radicals_formed": "COC(=O)CNC(=O)c1cccc([NH])c1 + hydrogen atom ([H])", "bond_dissociation_enthalpy_kj_per_mol": 384}
{"bond": "C-N", "radicals_formed": "[CH2]C(=O)OC + [NH]C(=O)c1cccc(N)c1", "bond_dissociation_enthalpy_kj_per_mol": 382}
{"bond": "C-O", "radicals_formed": "methyl radical ([CH3]) + Nc1cccc(C(=O)NCC([O])=O)c1", "bond_dissociation_enthalpy_kj_per_mol": 376}
{"bond": "C-C", "radicals_formed": "CO[C]=O + [CH2]NC(=O)c1cccc(N)c1", "bond_dissociation_enthalpy_kj_per_mol": 364}
{"bond": "C-H", "radicals_formed": "COC(=O)[CH]NC(=O)c1cccc(N)c1 + hydrogen atom ([H])", "bond_dissociation_enthalpy_kj_per_mol": 350}